## Electron affinities of radicals (calculated, gas phase, 298.15 K, ±0.5 kcal/mol)

radical: anion, electron affinity (kcal/mol)
- CN(C)C1=C[N]N=C1: CN(C)c1cn[n-]c1, 48.9